Calculated enthalpies of isomers (isolated molecules, 298.15 K, machine-learned potential, ±1.4 kJ/mol)

C9H16Cl2N2O2S

| isomer | relative enthalpy (kJ/mol) |
| --- | --- |
| CN(C)[C@@H](CCl)[C@]1(Cl)SCCC[C@@H]1[N+](=O)[O-] | 0.0 |
| CN(C)[C@@H](CCl)[C@@]1(Cl)SCCC[C@H]1[N+](=O)[O-] | 7.0 |
| CN(C)[C@@H](CCl)[C@]1(Cl)SCCC[C@H]1[N+](=O)[O-] | 14.9 |
| CN(C)[C@@H](CCl)[C@@]1(Cl)SCCC[C@@H]1[N+](=O)[O-] | 15.1 |

C4H8N2O4

| isomer | relative enthalpy (kJ/mol) |
| --- | --- |
| NC(=O)N(CCO)C(=O)O | 0.0 |
| COCN(C(N)=O)C(=O)O | 33.0 |
| NCN(CC(=O)O)C(=O)O | 34.7 |
| NCOC(=O)[C@@H](O)C(N)=O | 77.6 |
| CN(C)N(C(=O)O)C(=O)O | 107.9 |
| CC(=O)ON(CN)C(=O)O | 205.2 |
| CON(NC(C)=O)C(=O)O | 310.9 |
| O=[N+]([O-])[C@@H]1OCC[C@@H]1NO | 584.8 |

C5H9FO

| isomer | relative enthalpy (kJ/mol) |
| --- | --- |
| F[C@@H]1CCCCO1 | 0.0 |
| C[C@@H]1CO[C@@H](F)C1 | 3.1 |
| C[C@@H]1C[C@@H](F)CO1 | 29.2 |
| CCOC1(F)CC1 | 120.3 |